## Reaction thermochemistry (computed, gas phase, 298.15 K, from a machine-learned potential, ±3 kJ/mol)

| reaction | reaction enthalpy (kJ/mol) |
| --- | --- |
| CC(C)(C)C1COCO1 + chlorine (ClCl) -> CC(C)(C)C1OCOC1Cl + hydrogen chloride (Cl) | -141 |
| CC(C)(C)C1COCO1 + chlorine (ClCl) -> CC(C)(CCl)C1COCO1 + hydrogen chloride (Cl) | -121 |
| CC(C)(C)c1cccc(S(C)(=O)=O)n1 + methane (C) -> isobutane (CC(C)C) + Cc1cccc(S(C)(=O)=O)n1 | 18 |
| CC(C)(C)c1cccc(S(C)(=O)=O)n1 + nitric acid (O[N+](=O)[O-]) -> CC(C)(C)c1cc([N+](=O)[O-])cc(S(C)(=O)=O)n1 + water (O) | -111 |
| COC(=O)CC(=O)c1cccc(C(C)=O)c1 + hydroxylamine (NO) -> COC(=O)CC(=O)c1cccc(C(C)=NO)c1 + water (O) | -40 |
| COC(=O)CC(=O)c1cccc(C(C)=O)c1 + chlorine (ClCl) -> CC(=O)c1cccc(C(=O)CC(=O)OCCl)c1 + hydrogen chloride (Cl) | -115 |
| C[Si](C)(C)C(O)CCCO + chlorine (ClCl) -> C[Si](C)(C)C(O)(Cl)CCCO + hydrogen chloride (Cl) | -147 |
| C[Si](C)(C)C(O)CCCO -> C=CCC(O)[Si](C)(C)C + water (O) | 35 |
| CC(O)C(=O)OCC#N + methane (C) -> 2-propanol (CC(C)O) + N#CCOC=O | 37 |
| CC(O)C(=O)OCC#N + chlorine (ClCl) -> CC(O)C(=O)OC(Cl)C#N + hydrogen chloride (Cl) | -100 |
| COP(C)(=O)OCCC(=O)O + methane (C) -> CCCOP(C)(=O)OC + formic acid (O=CO) | 43 |
| COP(C)(=O)OCCC(=O)O + chlorine (ClCl) -> COP(C)(=O)OCC(Cl)C(=O)O + hydrogen chloride (Cl) | -94 |
| CS(=O)(=O)CC(=O)OC(=O)CF + methane (C) -> CCS(C)(=O)=O + O=COC(=O)CF | 13 |
| CS(=O)(=O)CC(=O)OC(=O)CF + methane (C) -> CC(=O)OC(=O)CF + dimethyl sulfone (CS(C)(=O)=O) | -12 |
| C=CC(N=C=O)C1CC1 + chlorine (ClCl) -> C=CC(N=C=O)C1CC1Cl + hydrogen chloride (Cl) | -114 |
| C=CC(N=C=O)C1CC1 + hydrogen ([H][H]) -> C=CC(CCC)N=C=O | -149 |